## Calculated conformers (gas phase, atoms numbered as in the SMILES, hydrogens last, from a machine-learned potential, ±0.4 kJ/mol)

### C#CC[C@@H](Br)CCc1cccs1

conformer  shape                                                                      relative energy (kJ/mol)
1          C2-C3-C4-Br5 -68°; C3-C4-C6-C7 174°; C4-C6-C7-C8 -56°; C6-C7-C8-C9 105°    0.0
2          C2-C3-C4-Br5 64°; C3-C4-C6-C7 176°; C4-C6-C7-C8 -57°; C6-C7-C8-C9 103°     1.6
3          C2-C3-C4-Br5 174°; C3-C4-C6-C7 175°; C4-C6-C7-C8 -176°; C6-C7-C8-C9 -105°  2.8
4          C2-C3-C4-Br5 -68°; C3-C4-C6-C7 173°; C4-C6-C7-C8 -59°; C6-C7-C8-C9 -75°    3.1
5          C2-C3-C4-Br5 179°; C3-C4-C6-C7 -53°; C4-C6-C7-C8 -176°; C6-C7-C8-C9 -96°   4.5

### C#CCCC(Br)Br

conformer  shape                                 relative energy (kJ/mol)
1          C2-C3-C4-C5 58°; C3-C4-C5-Br6 64°     0.0
2          C2-C3-C4-C5 -180°; C3-C4-C5-Br6 -62°  3.4
3          C2-C3-C4-C5 -176°; C3-C4-C5-Br6 173°  4.5
4          C2-C3-C4-C5 94°; C3-C4-C5-Br6 -59°    14.0
5          C2-C3-C4-C5 92°; C3-C4-C5-Br6 174°    15.2

### C#CCC[C@@H](Br)C#C

conformer  shape                                 relative energy (kJ/mol)
1          C2-C3-C4-C5 58°; C3-C4-C5-Br6 64°     0.0
2          C2-C3-C4-C5 -61°; C3-C4-C5-Br6 175°   0.8
3          C2-C3-C4-C5 -178°; C3-C4-C5-Br6 176°  4.3
4          C2-C3-C4-C5 177°; C3-C4-C5-Br6 64°    4.4
5          C2-C3-C4-C5 -84°; C3-C4-C5-Br6 -66°   12.8

### C#CCC[C@@H](Br)C(=O)OC

conformer  shape                                                                      relative energy (kJ/mol)
1          C2-C3-C4-C5 -59°; C3-C4-C5-Br6 176°; C4-C5-C7-O8 -23°; C5-C7-O9-C10 177°   0.0
2          C2-C3-C4-C5 59°; C3-C4-C5-Br6 65°; C4-C5-C7-O8 -22°; C5-C7-O9-C10 177°     0.4
3          C2-C3-C4-C5 -176°; C3-C4-C5-Br6 175°; C4-C5-C7-O8 -26°; C5-C7-O9-C10 177°  4.9
4          C2-C3-C4-C5 -62°; C3-C4-C5-Br6 178°; C4-C5-C7-O8 140°; C5-C7-O9-C10 -177°  5.2
5          C2-C3-C4-C5 177°; C3-C4-C5-Br6 65°; C4-C5-C7-O8 -26°; C5-C7-O9-C10 177°    5.3

### C#CCC[C@@H](Br)CC=C

conformer  shape                                                                     relative energy (kJ/mol)
1          C2-C3-C4-C5 -56°; C3-C4-C5-Br6 178°; C4-C5-C7-C8 -53°; C5-C7-C8-C9 123°   0.0
2          C2-C3-C4-C5 60°; C3-C4-C5-Br6 64°; C4-C5-C7-C8 175°; C5-C7-C8-C9 125°     0.2
3          C2-C3-C4-C5 177°; C3-C4-C5-Br6 65°; C4-C5-C7-C8 68°; C5-C7-C8-C9 -119°    1.9
4          C2-C3-C4-C5 -55°; C3-C4-C5-Br6 177°; C4-C5-C7-C8 178°; C5-C7-C8-C9 -115°  3.0
5          C2-C3-C4-C5 176°; C3-C4-C5-Br6 -68°; C4-C5-C7-C8 59°; C5-C7-C8-C9 -121°   3.2

### C#CCCCC(Br)Br

conformer  shape                                                    relative energy (kJ/mol)
1          C2-C3-C4-C5 52°; C3-C4-C5-C6 52°; C4-C5-C6-Br7 -179°     0.0
2          C2-C3-C4-C5 62°; C3-C4-C5-C6 -177°; C4-C5-C6-Br7 -64°    1.6
3          C2-C3-C4-C5 -62°; C3-C4-C5-C6 -176°; C4-C5-C6-Br7 172°   3.0
4          C2-C3-C4-C5 -178°; C3-C4-C5-C6 179°; C4-C5-C6-Br7 -171°  4.1
5          C2-C3-C4-C5 -180°; C3-C4-C5-C6 -180°; C4-C5-C6-Br7 -62°  4.7